Geometry, computed (gas phase, Å, at the energy minimum)

44
C17H20Br2F3NS
H -0.8276 -3.8754 -0.7746
C 1.8654 0.4329 0.9071
H 1.0248 -2.7551 0.5364
H -0.2371 5.4652 -0.6912
H 0.2494 3.1421 1.3837
H -2.7684 -2.7110 0.2924
Br 3.3723 0.9897 2.0138
C -0.8090 -2.7990 -0.6060
H 3.3225 -0.0001 -0.7338
C 2.2618 -0.1031 -0.5179
H 1.9285 -1.1154 -0.7397
C 1.4060 1.0278 -1.0487
C 0.8579 1.5965 -2.1855
H -0.1002 -2.1651 3.7312
H -0.1021 -3.8700 4.1965
H 1.2761 -3.2293 3.2954
H -2.7595 -2.4224 -1.4445
F 2.3138 0.6285 -3.7458
H -3.1334 -0.2962 -0.1283
H -1.6350 4.6832 -1.4203
S -0.6830 -3.6662 1.9380
H -1.0868 0.6788 0.9790
C -2.1470 -0.7313 -0.2691
C 0.4236 2.7190 0.4025
F 0.3193 -0.1673 -3.6314
C 1.1652 1.5677 0.2011
H -0.3426 3.2291 -2.8698
H -1.4176 4.6543 0.3312
C -2.2202 -2.2287 -0.5179
C 0.1969 -3.1654 3.4238
C -0.8984 4.6008 -0.6237
H -0.2795 -2.3361 -1.4431
Br -2.4115 -0.5737 2.6464
C 1.0370 0.9648 -3.5296
C 1.0039 -0.5100 1.7501
F 0.6543 1.7626 -4.5274
C -1.2739 -0.3846 0.9178
C -0.0279 -2.5051 0.6718
C -0.1120 3.3244 -0.7400
C 0.0976 2.7514 -2.0049
H 1.6448 -1.3051 2.1241
H -1.6820 -0.2438 -1.1338
H 0.6067 0.0269 2.6158
N -0.0733 -1.0863 0.9692

Structure: CS[C@H]1CCC[C@@H](Br)N1C[C@@]1(Br)Cc2c(C(F)(F)F)cc(C)cc21

13
C3H5NO3S
O -1.1819 -0.2074 1.4116
O -0.1756 2.3486 -1.5325
C 0.5102 -1.7452 0.7443
C -0.5449 1.6506 -0.6278
H 1.2343 1.0886 -2.1410
H 1.5687 -1.5314 0.8877
C -0.2699 -0.4722 0.6342
S 1.3850 -0.0544 -1.4536
N 0.0884 0.3875 -0.3823
H 0.1247 -2.3036 1.5897
H -1.6282 1.2147 0.8449
O -1.5205 1.9561 0.1930
H 0.4097 -2.3320 -0.1683

Structure: CC(=O)N(S)C(=O)O

33
C12H18O2Si
C -0.6358 -1.3773 1.1413
H 2.7484 -1.8808 0.7906
H 2.0861 -0.1368 -0.4104
C -0.8014 3.0811 -2.2835
C 0.1237 0.7250 -0.5749
O -2.3428 -2.3142 2.4634
H 2.7252 2.6488 -0.4200
H 1.8455 -2.2935 2.2579
C -1.5734 -0.4440 0.6935
H 2.3962 0.7300 -2.8719
H -1.3144 3.5555 -1.4460
H 1.3840 3.6882 0.0547
H -3.8327 -3.0862 3.5724
C -1.0797 -2.4847 2.0296
C 1.7885 -2.2222 1.1740
H 0.8718 0.7051 -3.7540
H -1.5199 2.4470 -2.8045
Si 0.6846 2.1037 -1.7181
C 1.0474 -0.2155 -0.1065
H 1.5990 -3.2295 0.8103
H -2.1985 -3.4778 4.1775
C -2.8245 -3.3722 3.2954
H 1.9321 2.1135 -3.8601
C 1.8716 3.2135 -0.7975
C 1.5510 1.3433 -3.1877
H -2.5996 -0.5413 1.0127
O -0.4143 -3.4426 2.3428
H 2.2536 4.0002 -1.4502
C -1.2021 0.5887 -0.1551
H -0.4944 3.8698 -2.9723
H -1.9563 1.2883 -0.4915
H -2.8280 -4.3117 2.7488
C 0.7087 -1.2715 0.7393

Structure: COC(=O)c1ccc([Si](C)(C)C)cc1C

20
C9H6F3NO
C 0.7149 0.0490 -0.0023
C -0.1852 1.9471 1.1710
C 1.6357 -1.8576 -1.1361
O -0.0138 2.7874 1.9482
C -2.7221 0.0635 0.2792
H -0.3814 -1.2062 -1.3859
H -1.6019 0.5929 -1.4388
F -3.8680 0.0231 -0.4100
C 1.9696 0.1812 0.6030
C 0.5588 -1.0124 -0.8926
H 2.1726 0.9794 1.3059
F -3.0063 0.5191 1.5036
C -1.7157 0.9510 -0.4171
H 1.5201 -2.6814 -1.8288
F -2.2892 -1.1926 0.4110
N 2.8337 -1.7348 -0.5661
C -0.3772 0.9921 0.2721
H -2.1646 1.9413 -0.4695
H 3.9462 -0.6221 0.7589
C 2.9738 -0.7202 0.2943

Structure: O=C=C(CC(F)(F)F)c1ccncc1